**Enthalpies of isomers, computed (isolated molecules, 298.15 K)**

**C8H9F3O2 (±1 kJ/mol)**

isomer,enthalpy above the lowest of these (kJ/mol)
O=C[C@H]1C=CCC[C@@H]1OC(F)(F)F,0.0
O=C[C@H]1C=CCC[C@H]1OC(F)(F)F,5.1

**C5H8O4S (±0.8 kJ/mol)**

isomer,enthalpy above the lowest of these (kJ/mol)
CC(=O)O/C=C/S(C)(=O)=O,0.0
CC(=O)O/C=C\S(C)(=O)=O,9.5

**C9H20ClP (±2 kJ/mol)**

isomer,enthalpy above the lowest of these (kJ/mol)
CP(C)CC[C@H](Cl)C(C)(C)C,0.0
CP(C)[C@H](Cl)CCC(C)(C)C,2.0